# Calculated electron affinities of radicals (gas phase, 298.15 K, from a machine-learned potential, ±2 kJ/mol)

| radical | anion | electron affinity (kJ/mol) |
| --- | --- | --- |
| [O]CCCC(=S)OCCF | [O-]CCCC(=S)OCCF | 239 |